Conformers, computed (gas phase, atoms numbered as in the SMILES, hydrogens last, ±0.1 kcal/mol):

CC(=O)NNc1cccnn1

conformer: shape | ΔE (kcal/mol)
1: C1-C2-N4-N5 -175°; C2-N4-N5-C6 128°; N4-N5-C6-C7 -166°; hydrogen bond N5-H···O3 2.09 Å | 0.00
2: C1-C2-N4-N5 176°; C2-N4-N5-C6 -133°; N4-N5-C6-C7 167° | 0.02
3: C1-C2-N4-N5 -172°; C2-N4-N5-C6 -83°; N4-N5-C6-C7 -27° | 0.35
4: C1-C2-N4-N5 -13°; C2-N4-N5-C6 -99°; N4-N5-C6-C7 27° | 0.62
5: C1-C2-N4-N5 10°; C2-N4-N5-C6 -81°; N4-N5-C6-C7 -26° | 1.03

CC(=O)NNc1ncnc(O)c1B(O)O

1: C1-C2-N4-N5 -177°; C2-N4-N5-C6 169°; N4-N5-C6-N7 3°; N9-C10-O11-H22 0°; C10-C12-B13-O14 -180°; hydrogen bond N5-H···O14 1.98 Å | 0.00
2: C1-C2-N4-N5 179°; C2-N4-N5-C6 -172°; N4-N5-C6-N7 -3°; N9-C10-O11-H22 -180°; C10-C12-B13-O14 -1°; hydrogen bond N5-H···O15 1.99 Å; hydrogen bond O11-H···O14 1.81 Å | 6.76
3: C1-C2-N4-N5 169°; C2-N4-N5-C6 -68°; N4-N5-C6-N7 -22°; N9-C10-O11-H22 179°; C10-C12-B13-O14 -2°; hydrogen bond N5-H···O15 1.97 Å; hydrogen bond O11-H···O14 1.79 Å | 7.58
4: C1-C2-N4-N5 -20°; C2-N4-N5-C6 -79°; N4-N5-C6-N7 9°; N9-C10-O11-H22 180°; C10-C12-B13-O14 -178°; hydrogen bond N5-H···O14 1.97 Å; hydrogen bond O11-H···O15 1.80 Å | 8.52
5: C1-C2-N4-N5 23°; C2-N4-N5-C6 61°; N4-N5-C6-N7 6°; N9-C10-O11-H22 -179°; C10-C12-B13-O14 -20°; hydrogen bond O11-H···O14 1.83 Å | 9.34

CC(=O)NNc1nncc(F)n1

1: C1-C2-N4-N5 -170°; C2-N4-N5-C6 60°; N4-N5-C6-N7 24° | 0.00
2: C1-C2-N4-N5 -172°; C2-N4-N5-C6 56°; N4-N5-C6-N7 -157° | 0.17
3: C1-C2-N4-N5 175°; C2-N4-N5-C6 -139°; N4-N5-C6-N7 -15° | 1.14
4: C1-C2-N4-N5 -17°; C2-N4-N5-C6 -84°; N4-N5-C6-N7 -166° | 1.99

CC(=O)NNc1nncnc1B(O)O/C=C/c1cocn1

1: C1-C2-N4-N5 168°; C2-N4-N5-C6 -62°; N4-N5-C6-N7 -26°; N10-C11-B12-O13 -1°; C11-B12-O13-H28 0°; hydrogen bond O13-H···N10 2.24 Å | 0.00
2: C1-C2-N4-N5 -19°; C2-N4-N5-C6 -83°; N4-N5-C6-N7 14°; N10-C11-B12-O13 2°; C11-B12-O13-H28 0°; hydrogen bond O13-H···N10 2.24 Å | 4.21
3: C1-C2-N4-N5 -177°; C2-N4-N5-C6 150°; N4-N5-C6-N7 12°; N10-C11-B12-O13 -158°; C11-B12-O13-H28 -180°; hydrogen bond N5-H···O13 2.04 Å | 5.51
4: C1-C2-N4-N5 174°; C2-N4-N5-C6 75°; N4-N5-C6-N7 -156°; N10-C11-B12-O13 63°; C11-B12-O13-H28 -2° | 5.66
5: C1-C2-N4-N5 -176°; C2-N4-N5-C6 144°; N4-N5-C6-N7 15°; N10-C11-B12-O13 -172°; C11-B12-O13-H28 179°; hydrogen bond N5-H···O13 2.07 Å | 6.89